Tautomeric equilibria, computed (gas phase, 298.15 K, ±0.6 kcal/mol)

tautomer A,tautomer B,ΔH (A to B) (kcal/mol),ΔG (A to B) (kcal/mol)
C[Si](C)(C)c1cc(CC(=O)O)n[nH]1,C[Si](C)(C)c1cc(C=C(O)O)[nH]n1,22.0,21.5
C[Si](C)(C)c1cc(CC(=O)O)n[nH]1,C[Si](C)(C)C1=NN=C(C=C(O)O)C1,27.4,27.7
C[Si](C)(C)c1cc(CC(=O)O)n[nH]1,C[Si](C)(C)C1=CC(=CC(=O)O)NN1,18.6,19.0
C[Si](C)(C)c1cc(CC(=O)O)n[nH]1,C[Si](C)(C)C1=NN=C(CC(=O)O)C1,20.5,19.7
CC(=O)Cc1cc(=O)c2ccccc2o1,C=C(O)C=C1CC(=O)c2ccccc2O1,19.2,20.0
CC(=O)Cc1cc(=O)c2ccccc2o1,C=C(O)C=C1C=C(O)c2ccccc2O1,22.5,23.2
CC(=O)Cc1cc(=O)c2ccccc2o1,CC(O)=Cc1cc(=O)c2ccccc2o1,2.9,3.6
CC(=O)Cc1cc(=O)c2ccccc2o1,CC(=O)C=C1C=C(O)c2ccccc2O1,7.7,7.9
CC(=O)c1sncc1N,CC(=O)C1SN=CC1=N,23.0,22.8
CC(=O)c1sncc1N,C=C(O)C1SN=CC1=N,33.4,34.2
CC(=O)c1sncc1N,C=C(O)c1sncc1N,15.8,16.4
CC(=O)c1sncc1N,CC(O)=C1SN=CC1=N,15.5,16.2
CC(=O)SCC#N,C=C(O)SCC#N,20.1,20.7
NC(=O)C1CCC(C(F)(F)F)CC1,NC(O)=C1CCC(C(F)(F)F)CC1,24.4,24.5
NC(=O)C1CCC(C(F)(F)F)CC1,N=C(O)C1CCC(C(F)(F)F)CC1,11.7,12.3